# Tautomeric equilibria, computed (gas phase, 298.15 K, machine-learned potential, ±0.02 eV)

tautomer A	tautomer B	ΔH (A to B) (eV)	ΔG (A to B) (eV)
COC(O)=NC(C)C(=O)O	COC(=O)NC(C)C(=O)O	-0.805	-0.832
COC(O)=NC(C)=C(O)O	COC(=O)NC(C)C(=O)O	-1.742	-1.763
COC(=O)NC(C)=C(O)O	COC(=O)NC(C)C(=O)O	-0.883	-0.913
COC(=N)C(O)O	COC(N)C(=O)O	-0.461	-0.468
COC(N)=C(O)O	COC(N)C(=O)O	-1.066	-1.037
COCNC(CC#N)=C(O)O	COCNC(CC#N)C(=O)O	-0.838	-0.846